Calculated interaction energies (gas phase, molecules kept rigid in the shapes that they have in contact, zero with the same shapes far apart, machine-learned potential, ±0.1 kcal/mol):

trimethylamine, CN(C)C and methanethiol, CS, N···S

distance (Å): interaction energy (kcal/mol)
3.12: -2.2
3.32: -3.4
3.52: -3.7
3.72: -3.6
3.92: -3.2
4.22: -2.5
4.52: -1.9
5.02: -1.1
5.52: -0.7
6.52: -0.3
7.52: -0.1
9.52: 0.0

acetaldehyde, CC=O and uracil, O=c1cc[nH]c(=O)[nH]1, O···H

1.44: -3.8
1.64: -9.8
1.84: -11.1
2.04: -10.4
2.24: -9.1
2.54: -7.0
2.84: -5.2
3.34: -3.3
3.84: -2.2
4.84: -1.1
5.84: -0.7
7.84: -0.3